**Electron affinities of radicals (computed, gas phase, 298.15 K, ±0.6 kcal/mol)**

radical,anion,electron affinity (kcal/mol)
[NH]Nc1ccccc1,[NH-]Nc1ccccc1,13.1
N[N]c1ccccc1,N[N-]c1ccccc1,26.4
N[C](CO)C(=O)OCc1ccccc1,N[C-](CO)C(=O)OCc1ccccc1,33.3
[NH]C(CO)C(=O)OCc1ccccc1,[NH-]C(CO)C(=O)OCc1ccccc1,43.9
NC(C[O])C(=O)OCc1ccccc1,NC(C[O-])C(=O)OCc1ccccc1,57.2